# Bonds broken and formed, calculated (isolated molecules, 298.15 K, bond dissociation enthalpies in kcal/mol, ±0.6 kcal/mol)

CCCc1cccc(S)c1 + chlorine (ClCl) -> chloromethane (CCl) + Sc1cccc(CCCl)c1
Broken: C-C in CCCc1cccc(S)c1 90.1, Cl-Cl in chlorine (ClCl) 57.8
Formed: C-Cl in chloromethane (CCl) 83.6, C-Cl in Sc1cccc(CCCl)c1 85.3
ΔH = 147.9 - 168.9 = -21.0 kcal/mol

CCc1cccc(CCBr)c1 + hydrogen chloride (Cl) -> ClCCc1cccc(CCBr)c1 + hydrogen ([H][H])
Broken: C-H in CCc1cccc(CCBr)c1 101.8, Cl-H in hydrogen chloride (Cl) 103.0
Formed: C-Cl in ClCCc1cccc(CCBr)c1 85.3, H-H in hydrogen ([H][H]) 104.1
ΔH = 204.8 - 189.4 = 15.4 kcal/mol

CCc1cccc(CCC#N)c1 + methane (C) -> CCc1cccc(CC)c1 + acetonitrile (CC#N)
Broken: C-C in CCc1cccc(CCC#N)c1 71.6, C-H in methane (C) 104.7
Formed: C-C in CCc1cccc(CC)c1 77.5, C-H in acetonitrile (CC#N) 96.3
ΔH = 176.3 - 173.8 = 2.5 kcal/mol

CCc1cccc(CCC(C)C)c1 + hydrogen chloride (Cl) -> CC(C)CCc1cccc(CCl)c1 + methane (C)
Broken: C-C in CCc1cccc(CCC(C)C)c1 77.5, Cl-H in hydrogen chloride (Cl) 103.0
Formed: C-Cl in CC(C)CCc1cccc(CCl)c1 71.8, C-H in methane (C) 104.7
ΔH = 180.5 - 176.5 = 4.0 kcal/mol